Conformers of C1CN[C@@H]2[C@@H](C1)CCC[C@@H]1CCCN[C@H]12, calculated (gas phase, atoms numbered as in the SMILES, hydrogens last, ±0.4 kJ/mol):

| conformer | shape | energy above the lowest (kJ/mol) |
| --- | --- | --- |
| 1 | C15 on C4 equatorial; C7 on C5 equatorial; C9 on C10 equatorial; C4 on C15 equatorial; hydrogen bond N3-H···N14 2.10 Å | 0.00 |
| 2 | hydrogen bond N3-H···N14 2.19 Å | 6.82 |
| 3 | hydrogen bond N3-H···N14 2.13 Å | 20.18 |